Calculated positions (Å) and forces (kcal/mol/Å, ±0.2), distorted molecules. Atoms in the order of the SMILES, hydrogens last

**CCCBNC(C)=O**

Energy above the relaxed shape: 6.7 kcal/mol

20
positions, forces
C -2.239 -1.346 0.343 -4.3 13.1 -12.6
C -2.235 0.071 0.904 32.1 -7.0 27.1
C -1.303 0.980 0.128 -1.2 32.6 -13.1
B 0.209 0.575 0.095 2.3 -18.0 63.5
N 1.006 0.621 -1.027 -6.2 5.3 -49.4
C 2.340 0.263 -1.263 -6.5 1.5 57.3
C 3.105 -0.191 -0.028 10.3 3.8 -44.0
O 2.830 0.349 -2.339 11.5 1.7 -40.2
H -2.947 -1.950 0.903 6.7 -9.4 1.1
H -2.579 -1.330 -0.702 -0.2 0.0 4.4
H -1.216 -1.751 0.312 -10.3 -2.8 8.1
H -1.854 0.050 1.956 -7.4 -3.4 -14.4
H -3.210 0.508 0.968 -16.1 1.3 -3.7
H -1.708 1.119 -0.894 3.8 1.1 6.9
H -1.312 2.011 0.604 -0.7 -21.2 -11.0
H 0.748 0.192 1.175 -13.3 9.8 -26.2
H 0.540 0.876 -1.906 10.0 -1.4 9.2
H 4.103 -0.441 -0.374 1.8 1.5 3.1
H 3.131 0.579 0.700 -0.4 13.1 17.0
H 2.640 -1.060 0.345 -11.8 -21.5 16.8

**CP(C)C/C=C/CCO**

Energy above the relaxed shape: 77.5 kcal/mol

24
positions, forces
C -0.713 1.817 1.321 107.6 -102.1 -186.9
P -1.982 0.969 0.232 7.3 24.4 -13.2
C -2.651 2.513 -0.550 -13.1 -8.5 10.4
C -0.985 0.482 -1.293 95.9 -32.4 119.2
C -0.253 -0.901 -0.893 125.2 97.6 -35.9
C 1.245 -0.922 -0.868 -206.5 -38.9 24.7
C 1.824 -2.163 -0.449 167.2 51.6 -1.7
C 2.475 -2.142 1.031 -30.0 146.4 -121.2
O 1.446 -2.157 1.829 -89.8 10.9 80.9
H -0.072 2.518 0.685 -21.7 -16.1 22.0
H -1.029 2.208 2.106 -74.1 84.9 155.1
H -0.017 0.990 1.638 -10.9 16.6 -5.5
H -1.853 3.166 -0.949 -12.4 -8.5 0.4
H -3.193 3.011 0.251 1.1 9.5 -0.7
H -3.428 2.219 -1.274 12.9 7.0 -1.6
H -1.636 0.356 -2.020 -72.2 -16.0 -80.8
H -0.247 1.262 -1.567 -6.8 -11.4 5.0
H -0.812 -1.775 -0.743 -15.5 -24.7 4.8
H 1.745 -0.036 -0.960 32.3 45.9 -9.3
H 1.288 -2.990 -0.514 -67.2 -78.3 -6.8
H 2.675 -2.266 -1.194 -10.1 -10.7 18.0
H 3.078 -1.195 1.155 -3.8 -16.9 -7.7
H 3.009 -2.890 1.267 97.8 -129.7 21.7
H 0.900 -1.422 1.541 -13.1 -0.7 8.8